Conformers, computed (isolated molecules, atoms numbered as in the SMILES, hydrogens last, ±0.1 kcal/mol)

C[C@H](Cl)[C@@H](O)Cc1ccc([C@H](C)C(C)(C)C)cc1

| conformer | shape | energy above the lowest (kcal/mol) |
| --- | --- | --- |
| 1 | C1-C2-C4-O5 59°; C2-C4-O5-H24 58°; C2-C4-C6-C7 58°; C4-C6-C7-C8 78°; C9-C10-C11-C12 46° | 0.00 |
| 2 | C1-C2-C4-O5 59°; C2-C4-O5-H24 58°; C2-C4-C6-C7 60°; C4-C6-C7-C8 81°; C9-C10-C11-C12 46° | 0.02 |
| 3 | C1-C2-C4-O5 59°; C2-C4-O5-H24 59°; C2-C4-C6-C7 58°; C4-C6-C7-C8 -102°; C9-C10-C11-C12 47° | 0.03 |
| 4 | C1-C2-C4-O5 179°; C2-C4-O5-H24 -51°; C2-C4-C6-C7 -49°; C4-C6-C7-C8 118°; C9-C10-C11-C12 47° | 0.83 |
| 5 | C1-C2-C4-O5 -67°; C2-C4-O5-H24 176°; C2-C4-C6-C7 178°; C4-C6-C7-C8 98°; C9-C10-C11-C12 47° | 1.21 |

C[C@@H](Cl)CC[C@@](C)(CB(O)O)/C(=C/c1onnc1Cl)C(=O)O

| conformer | shape | energy above the lowest (kcal/mol) |
| --- | --- | --- |
| 1 | C1-C2-C4-C5 179°; C2-C4-C5-C6 -167°; C4-C5-C6-C7 -177°; C5-C6-C8-B9 -56°; C6-C8-B9-O10 -91° | 0.00 |
| 2 | C1-C2-C4-C5 70°; C2-C4-C5-C6 98°; C4-C5-C6-C7 -179°; C5-C6-C8-B9 -58°; C6-C8-B9-O10 -176° | 0.90 |
| 3 | C1-C2-C4-C5 64°; C2-C4-C5-C6 173°; C4-C5-C6-C7 -64°; C5-C6-C8-B9 166°; C6-C8-B9-O10 20° | 1.51 |
| 4 | C1-C2-C4-C5 63°; C2-C4-C5-C6 168°; C4-C5-C6-C7 61°; C5-C6-C8-B9 178°; C6-C8-B9-O10 169° | 1.87 |
| 5 | C1-C2-C4-C5 -177°; C2-C4-C5-C6 -63°; C4-C5-C6-C7 83°; C5-C6-C8-B9 -65°; C6-C8-B9-O10 76° | 2.70 |